Conformers, computed (isolated molecules, atoms numbered as in the SMILES, hydrogens last, ±0.1 kcal/mol):

Fc1ccc(/C=N\CC2CC2)cc1:

| conformer | shape | energy above the lowest (kcal/mol) |
| --- | --- | --- |
| 1 | C4-C5-C6-N7 -37°; C6-N7-C8-C9 -151°; N7-C8-C9-C10 -38° | 0.00 |
| 2 | C4-C5-C6-N7 -142°; C6-N7-C8-C9 -109°; N7-C8-C9-C10 -37° | 0.04 |
| 3 | C4-C5-C6-N7 -44°; C6-N7-C8-C9 -134°; N7-C8-C9-C10 86° | 0.05 |
| 4 | C4-C5-C6-N7 -140°; C6-N7-C8-C9 -109°; N7-C8-C9-C10 -150° | 0.52 |

CCC1CCN(C(C)C)CC1:

| conformer | shape | energy above the lowest (kcal/mol) |
| --- | --- | --- |
| 1 | C1-C2-C3-C4 -62°; C5-N6-C7-C8 54°; C2 on C3 equatorial; C7 on N6 equatorial | 0.00 |
| 2 | C1-C2-C3-C4 -63°; C5-N6-C7-C8 -58°; C2 on C3 equatorial; C7 on N6 equatorial | 0.53 |
| 3 | C1-C2-C3-C4 62°; C5-N6-C7-C8 55°; C2 on C3 equatorial; C7 on N6 equatorial | 0.95 |
| 4 | C1-C2-C3-C4 64°; C5-N6-C7-C8 72°; C2 on C3 axial; C7 on N6 equatorial | 1.93 |
| 5 | C1-C2-C3-C4 -65°; C5-N6-C7-C8 -72°; C2 on C3 axial; C7 on N6 equatorial | 5.56 |